**Calculated isomers (gas phase, 298.15 K, machine-learned potential, ±1.2 kJ/mol)**

C4H7ClO2

isomer,relative enthalpy (kJ/mol)
COCCC(=O)Cl,86
O=C(CO)CCCl,64
O=C(Cl)CCCO,41
COC(=O)CCCl,25
CC(=O)OCCCl,16
CC(=O)O[C@@H](C)Cl,0

C14H19N3O2S

isomer,relative enthalpy (kJ/mol)
O=C(OC1CNNC1)[C@@]12CCC[C@H]1CCc1ncsc12,6
O=C(OC1CNNC1)[C@@]12CCC[C@@H]1CCc1ncsc12,0

C16H15N

isomer,relative enthalpy (kJ/mol)
N#Cc1ccc([C@H]2C=C[C@H](C3CC3)C=C2)cc1,0
N#Cc1ccc([C@H]2C=C[C@@H](C3CC3)C=C2)cc1,0

C6H12ClNS

isomer,relative enthalpy (kJ/mol)
CC(C)[C@@H]1CS[C@H](Cl)N1,7
CC(C)[C@@H]1CS[C@@H](Cl)N1,0